**Torsional profiles (computed, isolated molecules, the rest relaxed at each angle, atoms numbered as in the SMILES, hydrogens last, from a machine-learned potential, ±0.4 kJ/mol)**

CC(=O)Cc1ccno1:

C1-C2-C4-C5 angle (degrees): torsional energy (kJ/mol)
0: 2
30: 0
60: 0
90: 2
120: 5
150: 5
180: 4
210: 5
240: 5
270: 2
300: 0
330: 0

CC(=O)[C@@](C)(N)C#N:

0: 17
30: 8
60: 2
90: 0
120: 4
150: 6
180: 8
210: 14
240: 18
270: 17
300: 18
330: 17